**Enthalpies of homolysis of CN(C)C=O (computed, gas phase, 298.15 K, ±0.017 eV)**

bond: radicals formed; enthalpy of homolysis (eV)
C-N: [CH3] + C[N]C=O; 4.010
C-N: C[N]C + [CH]=O; 4.070
C-H: [CH2]N(C)C=O + [H]; 4.051
C-H: CN(C)[C]=O + [H]; 4.090